Deprotonation enthalpies, calculated (isolated molecules, 298.15 K, ±0.6 kcal/mol)

**CN(C)C1CCCC(S(C)(=O)=O)C1**

ion formed	atom	deprotonation enthalpy (kcal/mol)
[CH2-]S(=O)(=O)C1CCCC(N(C)C)C1	C	365.6
CN(C)C1CCC[C-](S(C)(=O)=O)C1	C	368.4

**CS(=O)(=O)C1CCC2CCCC2C1**

ion formed	atom	deprotonation enthalpy (kcal/mol)
[CH2-]S(=O)(=O)C1CCC2CCCC2C1	C	365.6
CS(=O)(=O)[C-]1CCC2CCCC2C1	C	368.2

**CC(=O)CCC(=S)OCc1ccc(F)cc1**

ion formed	atom	deprotonation enthalpy (kcal/mol)
CC(=O)[CH-]CC(=S)OCc1ccc(F)cc1	C	350.9
[CH2-]C(=O)CCC(=S)OCc1ccc(F)cc1	C	355.2

**CC#CNC(C)=O**

ion formed	atom	deprotonation enthalpy (kcal/mol)
CC#C[N-]C(C)=O	N	347.0
[CH2-]C(=O)NC#CC	C	369.1